## Computed geometry and vibrations (gas phase, Å, at the energy minimum)

### CS(=O)(=O)CC(=O)[C@H](N)O, C4H9NO4S

19
C4H9NO4S
H -1.1908 -3.3613 0.6164
H 1.6480 0.1701 0.6449
S 0.4966 -1.8176 0.3473
O 0.4281 -1.8130 -1.0855
C 0.6206 -0.1117 0.8660
H -1.0288 -2.3249 2.0626
C -1.0630 -2.3434 0.9774
O -1.5233 0.8339 0.4506
H 0.5437 0.6900 -1.8027
C -0.3652 0.7399 0.1066
H -1.7084 1.9622 -1.2210
N 1.2288 2.3207 -0.7521
O 1.5286 -2.5431 1.0209
O -0.9254 2.1202 -1.7642
H 1.7212 2.6408 -1.5736
H -1.8457 -1.6958 0.5937
C 0.1395 1.4598 -1.1389
H 0.4318 -0.0679 1.9362
H 0.8636 3.1410 -0.2846

Vibrational wavenumbers, cm⁻¹: 45, 57, 75, 135, 191, 214, 262, 276, 303, 343, 353, 387, 418, 457, 496, 520, 593, 700, 757, 759, 837, 865, 924, 980, 990, 1059, 1113, 1139, 1184, 1203, 1226, 1259, 1298, 1359, 1385, 1401, 1448, 1460, 1465, 1476, 1676, 1767, 3048, 3065, 3089, 3162, 3172, 3183, 3512, 3602, 3736
Zero-point energy: 3.994 eV
Entropy at 298.15 K (vibrations below 60 cm^-1 counted as 60): 438.4 J/(mol K)
Rotational constants (GHz): 2.204, 0.717, 0.658

### CN(C)[C@H]1C[C@H](Cl)CO1, C6H12ClNO

21
C6H12ClNO
N -0.9284 -0.4772 -0.9415
C 0.2512 -0.9919 1.1958
H 0.9833 -1.2627 -1.3075
H -0.1600 -1.1848 2.1853
H 1.6577 2.0222 1.1668
H 0.0048 -0.9507 -2.7332
H -2.8218 0.4029 -0.9839
H -1.5596 1.3970 -1.7357
H 2.1680 -0.2557 0.4815
H 0.4058 -1.9439 0.6969
C 0.2755 -0.5659 -1.7521
C -1.9180 0.3719 -1.5899
C -0.6969 -0.0733 0.4101
C 0.9439 1.2452 1.4297
H 0.7677 0.4051 -1.8825
H -1.6737 -0.0160 0.8927
O -0.1001 1.2478 0.4764
Cl 2.4891 -0.5861 2.7673
H -2.1688 -0.0514 -2.5609
C 1.5132 -0.1594 1.3428
H 0.5672 1.4269 2.4417

Vibrational wavenumbers, cm⁻¹: 55, 112, 143, 216, 240, 246, 278, 301, 341, 417, 454, 509, 571, 720, 801, 822, 913, 937, 974, 996, 1070, 1074, 1092, 1109, 1119, 1133, 1188, 1196, 1241, 1260, 1278, 1306, 1327, 1340, 1353, 1389, 1430, 1440, 1477, 1491, 1497, 1507, 1516, 1526, 1531, 2992, 2997, 3013, 3056, 3083, 3085, 3091, 3112, 3125, 3126, 3129, 3149
Zero-point energy: 4.953 eV
Entropy at 298.15 K (vibrations below 60 cm^-1 counted as 60): 399.4 J/(mol K)
Rotational constants (GHz): 3.412, 0.733, 0.687

### CN(C)[C@H]1C[C@@H](Cl)CO1, C6H12ClNO

21
C6H12ClNO
C 0.4844 -1.7110 0.8479
H -0.3884 2.6497 1.0930
H 0.2420 -2.7040 1.2179
H -0.8401 -0.3956 -1.6211
H 0.8613 -1.0981 1.6734
C 1.2259 -0.3648 -0.9382
H -0.5989 1.0234 1.7647
O -0.6754 -1.1500 0.2614
H -2.2941 2.4404 -0.2688
C -2.0755 1.3857 -0.4257
C -0.2772 -0.1564 -0.7197
H 1.8042 0.4033 -0.4308
N -0.6343 1.1827 -0.3562
H 1.2917 -2.5365 -0.9712
Cl 3.1626 -1.9166 0.2798
C 1.4892 -1.7132 -0.2901
H -2.6162 0.8009 0.3278
C -0.1441 1.5989 0.9496
H 1.4835 -0.3400 -1.9932
H -2.4375 1.1036 -1.4126
H 0.9368 1.4976 1.0121

Vibrational wavenumbers, cm⁻¹: 47, 98, 163, 227, 236, 246, 279, 322, 346, 410, 471, 498, 580, 691, 807, 818, 908, 928, 971, 1016, 1064, 1072, 1097, 1118, 1122, 1127, 1188, 1192, 1235, 1257, 1283, 1299, 1322, 1345, 1356, 1389, 1432, 1442, 1478, 1489, 1497, 1507, 1516, 1530, 1530, 2989, 2991, 3015, 3078, 3086, 3090, 3097, 3110, 3126, 3127, 3133, 3151
Zero-point energy: 4.956 eV
Entropy at 298.15 K (vibrations below 60 cm^-1 counted as 60): 398.8 J/(mol K)
Rotational constants (GHz): 3.275, 0.732, 0.703

### O=[N+]([O-])[C@H]1CCNCCS1, C5H10N2O2S

20
C5H10N2O2S
O 0.3888 -1.3363 3.5138
N 0.7263 -0.7693 2.4868
C -1.3573 0.7501 -0.3670
H 1.8436 0.1647 -0.3970
H 2.0660 -1.1136 -1.5862
C -0.2294 -0.8474 1.3105
O 1.7604 -0.1419 2.3297
H -0.2298 -0.6241 -2.5012
H -2.1018 1.5380 -0.2664
H -0.9170 1.6876 -2.1113
C 0.3831 0.1468 -2.0143
S 0.5096 -1.8007 -0.0133
C 1.3184 -0.5447 -1.0339
H -1.8894 -0.1689 -0.6472
H -1.3331 0.8937 1.7923
H 0.2040 1.2251 1.0067
H 0.9904 0.6267 -2.7834
C -0.6691 0.5758 0.9867
N -0.4136 1.1910 -1.3903
H -1.0502 -1.4527 1.6850

Vibrational wavenumbers, cm⁻¹: 39, 66, 150, 208, 229, 276, 297, 319, 365, 440, 500, 516, 665, 694, 724, 752, 755, 836, 904, 907, 937, 986, 1034, 1047, 1093, 1120, 1184, 1205, 1218, 1261, 1276, 1305, 1336, 1338, 1368, 1376, 1398, 1434, 1457, 1489, 1496, 1504, 1509, 1613, 2967, 2976, 3053, 3063, 3074, 3095, 3116, 3129, 3132, 3549
Zero-point energy: 4.450 eV
Entropy at 298.15 K (vibrations below 60 cm^-1 counted as 60): 404.9 J/(mol K)
Rotational constants (GHz): 2.025, 0.848, 0.736

### C#C/C=C/C=N/N, C5H6N2

13
C5H6N2
H 1.5759 3.0154 -0.6741
C -0.1051 -0.4223 -0.1479
H 0.1992 1.6631 0.4399
N 1.0415 1.2155 -1.4040
C -0.7853 -0.7894 0.9550
C -1.7145 -3.2136 1.3681
H -0.9756 -0.0624 1.7355
N 1.4249 2.5240 -1.5479
C -1.2826 -2.1035 1.1656
H 2.2281 2.5798 -2.1514
H 0.0919 -1.1338 -0.9383
H -2.0906 -4.1916 1.5368
C 0.3922 0.9187 -0.3373

Vibrational wavenumbers, cm⁻¹: 94, 106, 198, 238, 302, 412, 425, 457, 471, 617, 628, 657, 708, 840, 936, 989, 1018, 1132, 1190, 1250, 1274, 1320, 1422, 1631, 1658, 1674, 2155, 3049, 3161, 3197, 3463, 3474, 3640
Zero-point energy: 2.714 eV
Entropy at 298.15 K (vibrations below 60 cm^-1 counted as 60): 353.5 J/(mol K)
Rotational constants (GHz): 26.706, 0.889, 0.862

### Oc1cocc1CCC[C@H]1CCc2ccccc21, C16H18O2

36
C16H18O2
H -0.7974 3.8387 2.1097
H -0.8516 3.4028 -0.6006
C -0.6035 -1.4469 0.0253
H 2.1138 1.2555 3.3961
H -2.4431 -2.1917 -2.1123
H -0.8897 -1.0556 2.1240
C 0.2369 -1.9861 -0.9477
C 0.9596 -2.0828 1.7310
H -0.7314 1.5016 -2.2569
C -1.7850 -1.3256 -2.0441
O 0.5966 2.6413 3.0614
H -2.1405 -0.5866 -2.7613
H 1.2449 -2.1318 2.7730
C -0.3344 -1.7691 -2.3243
C 1.8021 -2.6202 0.7566
H 2.7356 -3.0805 1.0496
C -0.0419 2.6698 -0.5833
H 2.0920 -0.1334 0.7623
H -0.2853 -2.6644 -2.9432
C -1.8095 -0.7852 -0.5953
H -1.6566 0.9948 0.5783
H 0.7707 3.0761 -1.1882
C 1.5055 1.7171 2.6412
C 0.4251 2.4912 0.8253
C -0.2470 -1.4871 1.3677
C 1.4364 1.5824 1.2924
H 0.2284 -0.9883 -2.8403
H -2.7245 -1.0969 -0.0879
C -0.0387 3.0945 1.9480
C -1.7111 0.7425 -0.4842
C 1.4451 -2.5716 -0.5901
H 2.1054 -2.9823 -1.3424
H 0.3392 0.6570 -1.1538
H -2.6324 1.1913 -0.8648
O 2.1894 0.7835 0.4797
C -0.5035 1.3458 -1.2006

Vibrational wavenumbers, cm⁻¹: 29, 50, 71, 89, 103, 149, 168, 205, 233, 250, 270, 284, 293, 330, 395, 418, 440, 454, 495, 532, 562, 600, 606, 629, 676, 692, 707, 733, 739, 766, 777, 786, 803, 814, 858, 881, 885, 892, 917, 957, 986, 987, 998, 1035, 1042, 1058, 1068, 1086, 1096, 1116, 1156, 1170, 1175, 1184, 1191, 1200, 1215, 1232, 1235, 1242, 1279, 1284, 1299, 1310, 1318, 1328, 1336, 1348, 1361, 1370, 1380, 1414, 1440, 1483, 1488, 1491, 1494, 1501, 1511, 1517, 1598, 1627, 1652, 1662, 3020, 3033, 3042, 3044, 3046, 3059, 3063, 3077, 3088, 3106, 3109, 3173, 3179, 3189, 3201, 3273, 3286, 3750
Zero-point energy: 8.322 eV
Entropy at 298.15 K (vibrations below 60 cm^-1 counted as 60): 516.6 J/(mol K)
Rotational constants (GHz): 0.664, 0.378, 0.294